Computed conformers (isolated molecules, atoms numbered as in the SMILES, hydrogens last, ±0.4 kJ/mol):

NC[C@@H]1O[C@H](C(F)F)[C@@H](C(=O)O)C[C@@]1(F)CCO

conformer: shape | relative energy (kJ/mol)
1: H19-N1-C2-C3 178°; N1-C2-C3-O4 -61°; O4-C5-C6-F7 55°; C5-C9-C10-O11 13°; C9-C10-O12-H27 -178°; C2 on C3 equatorial; C6 on C5 equatorial; C10 on C9 equatorial; F15 on C14 axial; C16 on C14 equatorial | 0.0
2: H19-N1-C2-C3 54°; N1-C2-C3-O4 -56°; O4-C5-C6-F7 -68°; C5-C9-C10-O11 56°; C9-C10-O12-H27 -180°; C2 on C3 equatorial; C6 on C5 equatorial; C10 on C9 equatorial; F15 on C14 axial; C16 on C14 equatorial | 2.6
3: H19-N1-C2-C3 -93°; N1-C2-C3-O4 -165°; O4-C5-C6-F7 -69°; C5-C9-C10-O11 61°; C9-C10-O12-H27 179°; C2 on C3 equatorial; C6 on C5 equatorial; C10 on C9 equatorial; F15 on C14 axial; C16 on C14 equatorial; hydrogen bond N1-H···O18 2.17 Å | 3.5
4: H19-N1-C2-C3 -170°; N1-C2-C3-O4 -152°; O4-C5-C6-F7 68°; C5-C9-C10-O11 -133°; C9-C10-O12-H27 179°; C2 on C3 equatorial; C6 on C5 equatorial; C10 on C9 equatorial; F15 on C14 axial; C16 on C14 equatorial | 8.0
5: H19-N1-C2-C3 54°; N1-C2-C3-O4 -56°; O4-C5-C6-F7 59°; C5-C9-C10-O11 -150°; C9-C10-O12-H27 177°; C2 on C3 equatorial; C6 on C5 equatorial; C10 on C9 equatorial; F15 on C14 axial; C16 on C14 equatorial | 8.2

C#C[C@@H](c1ccccc1)c1ccc(OC)cc1

1: C2-C3-C4-C5 75°; C2-C3-C10-C11 179°; C12-C13-O14-C15 -180° | 0.0
2: C2-C3-C4-C5 -167°; C2-C3-C10-C11 124°; C12-C13-O14-C15 2° | 0.1
3: C2-C3-C4-C5 17°; C2-C3-C10-C11 100°; C12-C13-O14-C15 -180° | 0.8
4: C2-C3-C4-C5 71°; C2-C3-C10-C11 165°; C12-C13-O14-C15 1° | 0.9
5: C2-C3-C4-C5 -142°; C2-C3-C10-C11 150°; C12-C13-O14-C15 2° | 1.3

COc1c(OC(F)(F)F)nnc(C#N)c1Cl

1: C1-O2-C3-C4 -35°; C3-C4-O5-C6 -180°; C4-O5-C6-F7 -180° | 0.0
2: C1-O2-C3-C4 68°; C3-C4-O5-C6 177°; C4-O5-C6-F7 -61° | 1.4

FC(F)(F)OC[C@@H](Cl)[C@H]1CO1

1: F1-C2-O5-C6 -61°; C2-O5-C6-C7 177°; O5-C6-C7-Cl8 174°; C6-C7-C9-C10 92° | 0.0
2: F1-C2-O5-C6 179°; C2-O5-C6-C7 176°; O5-C6-C7-Cl8 174°; C6-C7-C9-C10 -139° | 1.7
3: F1-C2-O5-C6 -61°; C2-O5-C6-C7 177°; O5-C6-C7-Cl8 72°; C6-C7-C9-C10 -24° | 4.2
4: F1-C2-O5-C6 59°; C2-O5-C6-C7 179°; O5-C6-C7-Cl8 -70°; C6-C7-C9-C10 86° | 4.3
5: F1-C2-O5-C6 178°; C2-O5-C6-C7 169°; O5-C6-C7-Cl8 -56°; C6-C7-C9-C10 -23° | 5.0

NC1(/C=N/c2nnc[nH]2)CCCCC1

1: H15-N1-C2-C3 58°; N1-C2-C3-N4 0°; C3-N4-C5-N6 0°; N1 on C2 axial; C3 on C2 equatorial | 0.0
2: H15-N1-C2-C3 29°; N1-C2-C3-N4 -13°; C3-N4-C5-N6 15°; N1 on C2 axial; C3 on C2 equatorial | 4.6
3: H15-N1-C2-C3 57°; N1-C2-C3-N4 1°; C3-N4-C5-N6 2°; N1 on C2 equatorial; C3 on C2 axial | 5.4
4: H15-N1-C2-C3 -74°; N1-C2-C3-N4 108°; C3-N4-C5-N6 -23°; N1 on C2 equatorial; C3 on C2 axial | 5.9

O=C(/C=C(/O)C1CCC1)C[SiH3]

1: O1-C2-C3-C4 -6°; C3-C4-O5-H13 -2°; C3-C4-C6-C7 89°; O1-C2-C10-Si11 -95° | 0.0
2: O1-C2-C3-C4 4°; C3-C4-O5-H13 -177°; C3-C4-C6-C7 174°; O1-C2-C10-Si11 -95° | 1.9
3: O1-C2-C3-C4 -1°; C3-C4-O5-H13 -1°; C3-C4-C6-C7 128°; O1-C2-C10-Si11 -98° | 4.5
4: O1-C2-C3-C4 5°; C3-C4-O5-H13 -177°; C3-C4-C6-C7 172°; O1-C2-C10-Si11 -6° | 5.0
5: O1-C2-C3-C4 -6°; C3-C4-O5-H13 -2°; C3-C4-C6-C7 -176°; O1-C2-C10-Si11 -6° | 8.8